Isomers (computed, gas phase, 298.15 K)

C12H13NS (±3 kJ/mol)

{"isomer": "CCc1nc(Cc2ccccc2)cs1", "relative_enthalpy_kj_per_mol": 0.0}
{"isomer": "c1csc(CCCc2ccncc2)c1", "relative_enthalpy_kj_per_mol": 40.5}

C6H4N2O (±1.7 kJ/mol)

{"isomer": "C#Cc1nccc(O)n1", "relative_enthalpy_kj_per_mol": 147.0}
{"isomer": "N#Cc1cccnc1O", "relative_enthalpy_kj_per_mol": 0.0}
{"isomer": "N#Cc1ccc(C=O)[nH]1", "relative_enthalpy_kj_per_mol": 41.2}

C17H31NO (±1.2 kJ/mol)

{"isomer": "CC(=O)NC[C@H](C)[C@H]1CC[C@H]2CCCCCC[C@H]2C1", "relative_enthalpy_kj_per_mol": 4.2}
{"isomer": "CC(=O)NC[C@H](C)[C@H]1CC[C@@H]2CCCCCC[C@@H]2C1", "relative_enthalpy_kj_per_mol": 9.7}
{"isomer": "CC(=O)NC[C@H](C)[C@H]1CC[C@@H]2CCCCCC[C@H]2C1", "relative_enthalpy_kj_per_mol": 0.0}
{"isomer": "CC(=O)NC[C@H](C)[C@H]1CC[C@H]2CCCCCC[C@@H]2C1", "relative_enthalpy_kj_per_mol": 18.0}

C5H14N4O (±0.8 kJ/mol)

{"isomer": "NC[C@H]1NC[C@H]1NCNO", "relative_enthalpy_kj_per_mol": 3.9}
{"isomer": "NC[C@H]1NC[C@@H]1NCNO", "relative_enthalpy_kj_per_mol": 0.0}

C4H6N2S (±1.4 kJ/mol)

{"isomer": "CSc1ccn[nH]1", "relative_enthalpy_kj_per_mol": 55.6}
{"isomer": "CSc1ncc[nH]1", "relative_enthalpy_kj_per_mol": 0.0}

C8H6N2OS (±2 kJ/mol)

{"isomer": "CC(=O)c1scc2cnncc12", "relative_enthalpy_kj_per_mol": 69.8}
{"isomer": "N#CC(O)(C#N)Cc1cccs1", "relative_enthalpy_kj_per_mol": 67.6}
{"isomer": "Sc1nccc(-c2ccco2)n1", "relative_enthalpy_kj_per_mol": 0.0}
{"isomer": "N#C[C@H]1C(=O)N[C@@H]1c1cccs1", "relative_enthalpy_kj_per_mol": 26.5}

C7H13NO (±0.8 kJ/mol)

{"isomer": "C=CC[C@H]1C[N@@]1COC", "relative_enthalpy_kj_per_mol": 13.6}
{"isomer": "C=CC[C@H]1C[N@]1COC", "relative_enthalpy_kj_per_mol": 0.0}

C12H17N3 (±1 kJ/mol)

{"isomer": "C(=N\\[C@H]1CCNCCN1)/c1ccccc1", "relative_enthalpy_kj_per_mol": 0.0}
{"isomer": "C(=N/[C@H]1CCNCCN1)/c1ccccc1", "relative_enthalpy_kj_per_mol": 27.8}